# Computed reaction enthalpies from bond strengths (gas phase, 298.15 K, bond dissociation enthalpies in kJ/mol, ±3 kJ/mol)

NCc1c[nH]c2cc(Cc3ccccc3)ccc12 + Cl → NCc1c[nH]c2cc(Cc3ccccc3)cc(Cl)c12 + [H][H]; broken C-H in NCc1c[nH]c2cc(Cc3ccccc3)ccc12 470.1, Cl-H in Cl 431.1; formed C-Cl in NCc1c[nH]c2cc(Cc3ccccc3)cc(Cl)c12 408.7, H-H in [H][H] 435.4; ΔH 901.2 - 844.1 = 57.1 kJ/mol

CP(CC(N)=O)c1nc(O)nc(C(F)(F)F)n1 + ClCl → CP(c1nc(O)nc(C(F)(F)F)n1)C(Cl)C(N)=O + Cl; broken C-H in CP(CC(N)=O)c1nc(O)nc(C(F)(F)F)n1 403.3, Cl-Cl in ClCl 242.0; formed C-Cl in CP(c1nc(O)nc(C(F)(F)F)n1)C(Cl)C(N)=O 318.4, H-Cl in Cl 431.1; ΔH 645.3 - 749.5 = -104.2 kJ/mol